## Bond lengths and angles, computed (isolated molecules, atoms numbered as in the SMILES, hydrogens last)

### CC[C@]1(CCC(=O)Oc2ncncn2)CC[C@H]2NC[C@H]2C1

| bond | length (Å) |
| --- | --- |
| C1-C2 | 1.524 |
| C2-C3 | 1.536 |
| C3-C4 | 1.537 |
| C4-C5 | 1.531 |
| C5-C6 | 1.499 |
| C6=O7 | 1.194 |
| C6-O8 | 1.384 |
| O8-C9 | 1.360 |
| C9:N10 | 1.323 |
| N10:C11 | 1.332 |
| C11:N12 | 1.330 |
| N12:C13 | 1.332 |
| C13:N14 | 1.330 |
| C3-C15 | 1.538 |
| C15-C16 | 1.523 |
| C16-C17 | 1.514 |
| C17-N18 | 1.484 |
| N18-C19 | 1.483 |
| C19-C20 | 1.540 |
| C20-C21 | 1.529 |
| C21-C3 | 1.534 |
| N14:C9 | 1.324 |
| C20-C17 | 1.547 |

| angle | value (degrees) |
| --- | --- |
| C1-C2-C3 | 115.5 |
| C2-C3-C4 | 111.6 |
| C2-C3-C15 | 112.1 |
| C2-C3-C21 | 109.4 |
| C4-C3-C15 | 106.3 |
| C4-C3-C21 | 110.2 |
| C15-C3-C21 | 107.1 |
| C3-C4-C5 | 117.4 |
| C4-C5-C6 | 116.0 |
| C5-C6-O7 | 127.3 |
| C5-C6-O8 | 110.0 |
| O7-C6-O8 | 122.5 |
| C6-O8-C9 | 117.5 |
| O8-C9-N10 | 115.2 |

### CC[C@]1(CCC(=O)Oc2ncncn2)CC[C@H]2NC[C@@H]2C1

| bond | length (Å) |
| --- | --- |
| C1-C2 | 1.524 |
| C2-C3 | 1.539 |
| C3-C4 | 1.544 |
| C4-C5 | 1.531 |
| C5-C6 | 1.499 |
| C6=O7 | 1.196 |
| C6-O8 | 1.376 |
| O8-C9 | 1.368 |
| C9:N10 | 1.322 |
| N10:C11 | 1.332 |
| C11:N12 | 1.331 |
| N12:C13 | 1.331 |
| C13:N14 | 1.333 |
| C3-C15 | 1.553 |
| C15-C16 | 1.542 |
| C16-C17 | 1.506 |
| C17-N18 | 1.483 |
| N18-C19 | 1.500 |
| C19-C20 | 1.540 |
| C20-C21 | 1.507 |
| C21-C3 | 1.559 |
| N14:C9 | 1.321 |
| C20-C17 | 1.515 |

| angle | value (degrees) |
| --- | --- |
| C1-C2-C3 | 116.3 |
| C2-C3-C4 | 111.5 |
| C2-C3-C15 | 106.4 |
| C2-C3-C21 | 108.9 |
| C4-C3-C15 | 111.1 |
| C4-C3-C21 | 107.8 |
| C15-C3-C21 | 111.1 |
| C3-C4-C5 | 117.1 |
| C4-C5-C6 | 113.5 |
| C5-C6-O7 | 126.5 |
| C5-C6-O8 | 111.4 |
| O7-C6-O8 | 122.1 |
| C6-O8-C9 | 114.6 |
| O8-C9-N10 | 116.3 |

### CC[C@]1(CCC(=O)Oc2ncncn2)CC[C@@H]2NC[C@@H]2C1

| bond | length (Å) |
| --- | --- |
| C1-C2 | 1.524 |
| C2-C3 | 1.539 |
| C3-C4 | 1.539 |
| C4-C5 | 1.520 |
| C5-C6 | 1.498 |
| C6=O7 | 1.194 |
| C6-O8 | 1.379 |
| O8-C9 | 1.364 |
| C9:N10 | 1.324 |
| N10:C11 | 1.330 |
| C11:N12 | 1.332 |
| N12:C13 | 1.330 |
| C13:N14 | 1.333 |
| C3-C15 | 1.544 |
| C15-C16 | 1.524 |
| C16-C17 | 1.519 |
| C17-N18 | 1.483 |
| N18-C19 | 1.483 |
| C19-C20 | 1.545 |
| C20-C21 | 1.520 |
| C21-C3 | 1.554 |
| N14:C9 | 1.321 |
| C20-C17 | 1.548 |

| angle | value (degrees) |
| --- | --- |
| C1-C2-C3 | 115.4 |
| C2-C3-C4 | 110.7 |
| C2-C3-C15 | 109.8 |
| C2-C3-C21 | 109.3 |
| C4-C3-C15 | 107.4 |
| C4-C3-C21 | 108.8 |
| C15-C3-C21 | 110.9 |
| C3-C4-C5 | 114.5 |
| C4-C5-C6 | 112.1 |
| C5-C6-O7 | 127.6 |
| C5-C6-O8 | 110.0 |
| O7-C6-O8 | 122.4 |
| C6-O8-C9 | 115.7 |
| O8-C9-N10 | 116.8 |

### CC[C@]1(CCO)CC[C@H]1C#N

| bond | length (Å) |
| --- | --- |
| C1-C2 | 1.523 |
| C2-C3 | 1.528 |
| C3-C4 | 1.521 |
| C4-C5 | 1.521 |
| C5-O6 | 1.420 |
| C3-C7 | 1.551 |
| C7-C8 | 1.542 |
| C8-C9 | 1.553 |
| C9-C10 | 1.454 |
| C10#N11 | 1.158 |
| C9-C3 | 1.573 |

| angle | value (degrees) |
| --- | --- |
| C1-C2-C3 | 113.9 |
| C2-C3-C4 | 113.2 |
| C2-C3-C7 | 111.8 |
| C2-C3-C9 | 108.4 |
| C4-C3-C7 | 115.2 |
| C4-C3-C9 | 117.8 |
| C7-C3-C9 | 87.9 |
| C3-C4-C5 | 114.9 |
| C4-C5-O6 | 113.1 |
| C3-C7-C8 | 89.8 |
| C7-C8-C9 | 89.0 |
| C8-C9-C10 | 112.8 |
| C8-C9-C3 | 88.6 |
| C10-C9-C3 | 113.7 |

### CCC1(CCc2cc(N(C)C)c[nH]2)CCCCC1

| bond | length (Å) |
| --- | --- |
| C1-C2 | 1.525 |
| C2-C3 | 1.538 |
| C3-C4 | 1.541 |
| C4-C5 | 1.535 |
| C5-C6 | 1.491 |
| C6:C7 | 1.375 |
| C7:C8 | 1.428 |
| C8-N9 | 1.404 |
| N9-C10 | 1.446 |
| N9-C11 | 1.452 |
| C8:C12 | 1.379 |
| C12:N13 | 1.381 |
| C3-C14 | 1.541 |
| C14-C15 | 1.528 |
| C15-C16 | 1.524 |
| C16-C17 | 1.524 |
| C17-C18 | 1.525 |
| C18-C3 | 1.539 |
| N13:C6 | 1.364 |

| angle | value (degrees) |
| --- | --- |
| C1-C2-C3 | 115.6 |
| C2-C3-C4 | 110.8 |
| C2-C3-C14 | 109.4 |
| C2-C3-C18 | 111.5 |
| C4-C3-C14 | 110.7 |
| C4-C3-C18 | 106.5 |
| C14-C3-C18 | 107.9 |
| C3-C4-C5 | 118.3 |
| C4-C5-C6 | 115.5 |
| C5-C6-C7 | 130.3 |
| C5-C6-N13 | 122.1 |
| C7-C6-N13 | 107.5 |
| C6-C7-C8 | 107.8 |
| C7-C8-N9 | 125.9 |

### CC[C@]1(CCl)CN(C(=O)[C@H](N)O)CCCN1

| bond | length (Å) |
| --- | --- |
| C1-C2 | 1.523 |
| C2-C3 | 1.542 |
| C3-C4 | 1.530 |
| C4-Cl5 | 1.794 |
| C3-C6 | 1.537 |
| C6-N7 | 1.454 |
| N7-C8 | 1.346 |
| C8=O9 | 1.230 |
| C8-C10 | 1.538 |
| C10-N11 | 1.446 |
| C10-O12 | 1.400 |
| N7-C13 | 1.458 |
| C13-C14 | 1.519 |
| C14-C15 | 1.525 |
| C15-N16 | 1.457 |
| N16-C3 | 1.458 |

| angle | value (degrees) |
| --- | --- |
| C1-C2-C3 | 116.1 |
| C2-C3-C4 | 108.9 |
| C2-C3-C6 | 107.7 |
| C2-C3-N16 | 114.6 |
| C4-C3-C6 | 107.3 |
| C4-C3-N16 | 107.1 |
| C6-C3-N16 | 110.9 |
| C3-C4-Cl5 | 112.1 |
| C3-C6-N7 | 115.9 |
| C6-N7-C8 | 118.5 |
| C6-N7-C13 | 116.3 |
| C8-N7-C13 | 124.8 |
| N7-C8-O9 | 122.7 |
| N7-C8-C10 | 119.5 |